## Conformers of C[C@H]1OC[C@H](C[C@H](N)O)[C@]2(NN)CC[C@H](P(C)C)[C@H]12 (computed, gas phase, atoms numbered as in the SMILES, hydrogens last, ±0.4 kJ/mol)

| conformer | shape | ΔE (kJ/mol) |
| --- | --- | --- |
| 1 | C4-C5-C6-C7 165°; C5-C6-C7-N8 -55°; C6-C7-N8-H30 -177°; C6-C7-O9-H32 -66°; C5-C10-N11-N12 64°; C1 on C2 equatorial; C6 on C5 equatorial; N11 on C10 equatorial; C13 on C10 axial; C15 on C19 equatorial; hydrogen bond N12-H···N8 2.27 Å | 0.0 |
| 2 | C4-C5-C6-C7 65°; C5-C6-C7-N8 179°; C6-C7-N8-H30 176°; C6-C7-O9-H32 -176°; C5-C10-N11-N12 73°; C1 on C2 equatorial; C6 on C5 equatorial; N11 on C10 equatorial; C13 on C10 axial; C15 on C19 equatorial | 0.9 |
| 3 | C4-C5-C6-C7 63°; C5-C6-C7-N8 175°; C6-C7-N8-H30 -41°; C6-C7-O9-H32 165°; C5-C10-N11-N12 72°; C1 on C2 equatorial; C6 on C5 equatorial; N11 on C10 equatorial; C13 on C10 axial; C15 on C19 equatorial | 2.0 |
| 4 | C4-C5-C6-C7 102°; C5-C6-C7-N8 -176°; C6-C7-N8-H30 -39°; C6-C7-O9-H32 165°; C5-C10-N11-N12 -66°; C1 on C2 equatorial; C6 on C5 equatorial; N11 on C10 equatorial; C13 on C10 axial; C15 on C19 equatorial; hydrogen bond N12-H···O9 2.16 Å | 3.1 |
| 5 | C4-C5-C6-C7 -69°; C5-C6-C7-N8 178°; C6-C7-N8-H30 173°; C6-C7-O9-H32 177°; C5-C10-N11-N12 66°; C1 on C2 equatorial; C6 on C5 equatorial; N11 on C10 equatorial; C13 on C10 axial; C15 on C19 equatorial | 9.1 |